**Conformers (computed, gas phase, atoms numbered as in the SMILES, hydrogens last, ±0.1 kcal/mol)**

CON[C@@H]1C[C@@H]2CCCC[C@@H]2C[C@@H]1NO

conformer: shape, ΔE (kcal/mol)
- 1: C1-O2-N3-C4 -139°; O2-N3-C4-C5 -152°; C12-C13-N14-O15 173°; C13-N14-O15-H37 95°; N3 on C4 axial; C7 on C6 axial; C10 on C11 equatorial; N14 on C13 equatorial; C5 on C6 equatorial; C12 on C11 axial; hydrogen bond O15-H···O2 2.10 Å, 0.00
- 2: C1-O2-N3-C4 -113°; O2-N3-C4-C5 -65°; C12-C13-N14-O15 51°; C13-N14-O15-H37 124°; N3 on C4 axial; C7 on C6 axial; C10 on C11 equatorial; N14 on C13 equatorial; C5 on C6 equatorial; C12 on C11 axial, 3.31
- 3: C1-O2-N3-C4 -140°; O2-N3-C4-C5 -155°; C12-C13-N14-O15 171°; C13-N14-O15-H37 93°; hydrogen bond O15-H···O2 2.00 Å, 4.53
- 4: C1-O2-N3-C4 113°; O2-N3-C4-C5 -156°; C12-C13-N14-O15 166°; C13-N14-O15-H37 96°; hydrogen bond O15-H···O2 1.92 Å, 5.00
- 5: C1-O2-N3-C4 -129°; O2-N3-C4-C5 -48°; C12-C13-N14-O15 174°; C13-N14-O15-H37 91°, 6.68

CON[C@@H]1C[C@@H]2CCCC[C@@H]2C[C@H]1NO

- 1: C1-O2-N3-C4 -129°; O2-N3-C4-C5 77°; C12-C13-N14-O15 79°; C13-N14-O15-H37 -125°; N3 on C4 equatorial; C7 on C6 equatorial; C10 on C11 axial; N14 on C13 equatorial; C5 on C6 axial; C12 on C11 equatorial, 0.00
- 2: C1-O2-N3-C4 -116°; O2-N3-C4-C5 -61°; C12-C13-N14-O15 -157°; C13-N14-O15-H37 -78°; N3 on C4 equatorial; C7 on C6 equatorial; C10 on C11 axial; N14 on C13 equatorial; C5 on C6 axial; C12 on C11 equatorial, 0.64
- 3: C1-O2-N3-C4 -151°; O2-N3-C4-C5 -153°; C12-C13-N14-O15 73°; C13-N14-O15-H37 70°; N3 on C4 equatorial; C7 on C6 equatorial; C10 on C11 axial; N14 on C13 equatorial; C5 on C6 axial; C12 on C11 equatorial; hydrogen bond O15-H···O2 2.01 Å, 1.80
- 4: C1-O2-N3-C4 -122°; O2-N3-C4-C5 -53°; C12-C13-N14-O15 -52°; C13-N14-O15-H37 -128°; N3 on C4 equatorial; C7 on C6 equatorial; C10 on C11 axial; N14 on C13 equatorial; C5 on C6 axial; C12 on C11 equatorial, 4.34

CON[C@@H]1C[C@@H]2CCCC[C@H]2C[C@@H]1NO

- 1: C1-O2-N3-C4 -142°; O2-N3-C4-C5 -156°; C12-C13-N14-O15 158°; C13-N14-O15-H37 76°; N3 on C4 equatorial; C7 on C6 equatorial; C10 on C11 equatorial; N14 on C13 axial; C5 on C6 equatorial; C12 on C11 equatorial, 0.00
- 2: C1-O2-N3-C4 123°; O2-N3-C4-C5 175°; C12-C13-N14-O15 -81°; C13-N14-O15-H37 128°; N3 on C4 equatorial; C7 on C6 equatorial; C10 on C11 equatorial; N14 on C13 axial; C5 on C6 equatorial; C12 on C11 equatorial, 1.48
- 3: C1-O2-N3-C4 136°; O2-N3-C4-C5 177°; C12-C13-N14-O15 167°; C13-N14-O15-H37 -28°; N3 on C4 equatorial; C7 on C6 equatorial; C10 on C11 equatorial; N14 on C13 axial; C5 on C6 equatorial; C12 on C11 equatorial; hydrogen bond N3-H···O15 2.21 Å; hydrogen bond O15-H···O2 2.27 Å, 1.99
- 4: C1-O2-N3-C4 -129°; O2-N3-C4-C5 62°; C12-C13-N14-O15 159°; C13-N14-O15-H37 71°; N3 on C4 equatorial; C7 on C6 equatorial; C10 on C11 equatorial; N14 on C13 axial; C5 on C6 equatorial; C12 on C11 equatorial; hydrogen bond O15-H···O2 1.80 Å, 3.32
- 5: C1-O2-N3-C4 125°; O2-N3-C4-C5 -65°; C12-C13-N14-O15 -61°; C13-N14-O15-H37 127°; N3 on C4 equatorial; C7 on C6 equatorial; C10 on C11 equatorial; N14 on C13 axial; C5 on C6 equatorial; C12 on C11 equatorial, 3.97

CON[C@@H]1CCO[C@@H](/C=C/OCC(=O)OC)[C@@H]1S

- 1: C1-O2-N3-C4 -134°; O2-N3-C4-C5 75°; O7-C8-C9-C10 -116°; C9-C10-O11-C12 -1°; C10-O11-C12-C13 179°; N3 on C4 axial; C9 on C8 equatorial; S18 on C17 equatorial, 0.00
- 2: C1-O2-N3-C4 130°; O2-N3-C4-C5 174°; O7-C8-C9-C10 -26°; C9-C10-O11-C12 2°; C10-O11-C12-C13 179°; N3 on C4 equatorial; C9 on C8 axial; S18 on C17 axial, 0.31
- 3: C1-O2-N3-C4 140°; O2-N3-C4-C5 52°; O7-C8-C9-C10 -133°; C9-C10-O11-C12 155°; C10-O11-C12-C13 -73°; N3 on C4 axial; C9 on C8 equatorial; S18 on C17 equatorial, 0.93
- 4: C1-O2-N3-C4 -131°; O2-N3-C4-C5 -163°; O7-C8-C9-C10 -24°; C9-C10-O11-C12 2°; C10-O11-C12-C13 72°; N3 on C4 equatorial; C9 on C8 axial; S18 on C17 axial, 0.98
- 5: C1-O2-N3-C4 132°; O2-N3-C4-C5 -74°; O7-C8-C9-C10 -121°; C9-C10-O11-C12 -156°; C10-O11-C12-C13 -167°; N3 on C4 axial; C9 on C8 equatorial; S18 on C17 equatorial, 1.21

CON[C@@H]1CCO[C@@H](/C=C\OCC(=O)OC)[C@H]1S

- 1: C1-O2-N3-C4 -113°; O2-N3-C4-C5 -59°; O7-C8-C9-C10 -153°; C9-C10-O11-C12 -152°; C10-O11-C12-C13 78°; N3 on C4 axial; C9 on C8 equatorial; S18 on C17 axial, 0.00
- 2: C1-O2-N3-C4 -111°; O2-N3-C4-C5 -60°; O7-C8-C9-C10 160°; C9-C10-O11-C12 -144°; C10-O11-C12-C13 167°; N3 on C4 axial; C9 on C8 equatorial; S18 on C17 axial, 2.18
- 3: C1-O2-N3-C4 -128°; O2-N3-C4-C5 66°; O7-C8-C9-C10 -155°; C9-C10-O11-C12 168°; C10-O11-C12-C13 74°; N3 on C4 axial; C9 on C8 equatorial; S18 on C17 axial, 3.53
- 4: C1-O2-N3-C4 -118°; O2-N3-C4-C5 -59°; O7-C8-C9-C10 -145°; C9-C10-O11-C12 7°; C10-O11-C12-C13 73°; N3 on C4 axial; C9 on C8 equatorial; S18 on C17 axial, 4.90
- 5: C1-O2-N3-C4 -129°; O2-N3-C4-C5 68°; O7-C8-C9-C10 -159°; C9-C10-O11-C12 162°; C10-O11-C12-C13 175°, 5.13

CON[C@@H]1CCO[C@H](/C=C/OCC(=O)OC)[C@@H]1S

- 1: C1-O2-N3-C4 123°; O2-N3-C4-C5 -178°; O7-C8-C9-C10 -18°; C9-C10-O11-C12 2°; C10-O11-C12-C13 70°; N3 on C4 equatorial; C9 on C8 equatorial; S18 on C17 axial, 0.00
- 2: C1-O2-N3-C4 -127°; O2-N3-C4-C5 -163°; O7-C8-C9-C10 -7°; C9-C10-O11-C12 158°; C10-O11-C12-C13 -72°; N3 on C4 equatorial; C9 on C8 equatorial; S18 on C17 axial, 1.33
- 3: C1-O2-N3-C4 -137°; O2-N3-C4-C5 -166°; O7-C8-C9-C10 128°; C9-C10-O11-C12 1°; C10-O11-C12-C13 69°; N3 on C4 equatorial; C9 on C8 equatorial; S18 on C17 axial, 1.73
- 4: C1-O2-N3-C4 -122°; O2-N3-C4-C5 -57°; O7-C8-C9-C10 -139°; C9-C10-O11-C12 -1°; C10-O11-C12-C13 -180°; N3 on C4 equatorial; C9 on C8 equatorial; S18 on C17 axial, 2.24
- 5: C1-O2-N3-C4 -128°; O2-N3-C4-C5 -163°; O7-C8-C9-C10 -4°; C9-C10-O11-C12 179°; C10-O11-C12-C13 -73°; N3 on C4 equatorial; C9 on C8 equatorial; S18 on C17 axial, 2.37